# Conformers (calculated, isolated molecules, atoms numbered as in the SMILES, hydrogens last, machine-learned potential, ±0.1 kcal/mol)

## COC(=O)[C@@H]1N[C@@H]2[C@H](C)NN[C@@]2(S(C)(=O)=O)[C@@H]1S(C)(=O)=O

{"conformer": "1", "shape": "C1-O2-C3-O4 -6°; O2-C3-C5-N6 -6°; N11-C12-S13-C14 46°; C12-C17-S18-C19 -82°", "relative_energy_kcal_per_mol": 0.00}
{"conformer": "2", "shape": "C1-O2-C3-O4 10°; O2-C3-C5-N6 -168°; N11-C12-S13-C14 63°; C12-C17-S18-C19 161°; hydrogen bond N10-H···O16 2.24 Å", "relative_energy_kcal_per_mol": 0.23}
{"conformer": "3", "shape": "C1-O2-C3-O4 -6°; O2-C3-C5-N6 -18°; N11-C12-S13-C14 44°; C12-C17-S18-C19 -81°", "relative_energy_kcal_per_mol": 3.33}
{"conformer": "4", "shape": "C1-O2-C3-O4 -7°; O2-C3-C5-N6 -15°; N11-C12-S13-C14 58°; C12-C17-S18-C19 56°; hydrogen bond N10-H···O16 2.25 Å", "relative_energy_kcal_per_mol": 4.06}

## COC(=O)[C@@H]1N[C@H]2[C@@H](C)NN[C@]2(S(C)(=O)=O)[C@@H]1S(C)(=O)=O

{"conformer": "1", "shape": "C1-O2-C3-O4 -6°; O2-C3-C5-N6 18°; N11-C12-S13-C14 -64°; C12-C17-S18-C19 164°", "relative_energy_kcal_per_mol": 0.00}
{"conformer": "2", "shape": "C1-O2-C3-O4 6°; O2-C3-C5-N6 -136°; N11-C12-S13-C14 -65°; C12-C17-S18-C19 78°; hydrogen bond N10-H···O15 2.24 Å; hydrogen bond N11-H···O20 2.16 Å", "relative_energy_kcal_per_mol": 1.67}
{"conformer": "3", "shape": "C1-O2-C3-O4 6°; O2-C3-C5-N6 -137°; N11-C12-S13-C14 -64°; C12-C17-S18-C19 -57°", "relative_energy_kcal_per_mol": 1.77}
{"conformer": "4", "shape": "C1-O2-C3-O4 7°; O2-C3-C5-N6 -132°; N11-C12-S13-C14 25°; C12-C17-S18-C19 79°; hydrogen bond N6-H···O15 2.19 Å; hydrogen bond N11-H···O20 2.08 Å", "relative_energy_kcal_per_mol": 2.40}
{"conformer": "5", "shape": "C1-O2-C3-O4 -7°; O2-C3-C5-N6 57°; N11-C12-S13-C14 24°; C12-C17-S18-C19 79°; hydrogen bond N6-H···O16 2.21 Å; hydrogen bond N11-H···O21 2.08 Å", "relative_energy_kcal_per_mol": 2.54}